Conformers (computed, gas phase, atoms numbered as in the SMILES, hydrogens last, ±0.1 kcal/mol)

O=C[C@H]1[C@H]2CCC[C@H]2C[C@@H]1Cl

conformer,shape,energy above the lowest (kcal/mol)
1,O1-C2-C3-C4 -100°,0.00
2,O1-C2-C3-C4 -103°,0.79
3,O1-C2-C3-C4 19°,1.66
4,O1-C2-C3-C4 121°,2.92

O=C[C@H]1[C@H]2CCC[C@@H]2C[C@H]1Cl

conformer,shape,energy above the lowest (kcal/mol)
1,O1-C2-C3-C4 113°,0.00
2,O1-C2-C3-C4 -11°,0.46

O=C[C@@H]1[C@@H](CCc2ncns2)NCN[C@H]1F

conformer,shape,energy above the lowest (kcal/mol)
1,O1-C2-C3-C4 174°; C3-C4-C5-C6 -175°; C4-C5-C6-C7 177°; C5-C6-C7-N8 -67°; C2 on C3 axial; C5 on C4 axial; F16 on C15 axial,0.00
2,O1-C2-C3-C4 37°; C3-C4-C5-C6 -178°; C4-C5-C6-C7 -77°; C5-C6-C7-N8 -38°; C2 on C3 equatorial; C5 on C4 equatorial; F16 on C15 equatorial,0.59
3,O1-C2-C3-C4 -107°; C3-C4-C5-C6 -179°; C4-C5-C6-C7 57°; C5-C6-C7-N8 69°; C2 on C3 equatorial; C5 on C4 equatorial; F16 on C15 equatorial,0.90
4,O1-C2-C3-C4 42°; C3-C4-C5-C6 -172°; C4-C5-C6-C7 -174°; C5-C6-C7-N8 62°; C2 on C3 equatorial; C5 on C4 equatorial; F16 on C15 equatorial,1.11
5,O1-C2-C3-C4 -98°; C3-C4-C5-C6 -168°; C4-C5-C6-C7 75°; C5-C6-C7-N8 -70°; C2 on C3 equatorial; C5 on C4 equatorial; F16 on C15 equatorial,1.65

O=C[C@H]1[C@H]2[C@@H](C[C@H]1NO)[C@H]1CCC[C@@]21CC(=O)C1CCCC1

conformer,shape,energy above the lowest (kcal/mol)
1,O1-C2-C3-C4 -1°; C6-C7-N8-O9 -172°; C7-N8-O9-H31 -126°; C13-C14-C15-C16 -67°; C14-C15-C16-O17 8°,0.00
2,O1-C2-C3-C4 -158°; C6-C7-N8-O9 73°; C7-N8-O9-H31 -130°; C13-C14-C15-C16 -63°; C14-C15-C16-O17 -9°; hydrogen bond N8-H···O1 2.23 Å,1.03
3,O1-C2-C3-C4 -14°; C6-C7-N8-O9 -72°; C7-N8-O9-H31 123°; C13-C14-C15-C16 72°; C14-C15-C16-O17 0°,2.80
4,O1-C2-C3-C4 -9°; C6-C7-N8-O9 -55°; C7-N8-O9-H31 -126°; C13-C14-C15-C16 66°; C14-C15-C16-O17 3°,3.40
5,O1-C2-C3-C4 -10°; C6-C7-N8-O9 -71°; C7-N8-O9-H31 123°; C13-C14-C15-C16 -60°; C14-C15-C16-O17 -11°,4.81

O=C[C@H]1[C@H]2[C@@H](C[C@H]1NO)[C@@H]1CCC[C@]21CC(=O)C1CCCC1

conformer,shape,energy above the lowest (kcal/mol)
1,O1-C2-C3-C4 -102°; C6-C7-N8-O9 174°; C7-N8-O9-H31 130°; C13-C14-C15-C16 -68°; C14-C15-C16-O17 3°; hydrogen bond N8-H···O1 2.18 Å,0.00
2,O1-C2-C3-C4 -157°; C6-C7-N8-O9 73°; C7-N8-O9-H31 -132°; C13-C14-C15-C16 -64°; C14-C15-C16-O17 -23°; hydrogen bond N8-H···O1 2.24 Å,2.73
3,O1-C2-C3-C4 -16°; C6-C7-N8-O9 -72°; C7-N8-O9-H31 122°; C13-C14-C15-C16 -62°; C14-C15-C16-O17 -21°,2.99
4,O1-C2-C3-C4 132°; C6-C7-N8-O9 -77°; C7-N8-O9-H31 126°; C13-C14-C15-C16 -63°; C14-C15-C16-O17 -13°,3.08
5,O1-C2-C3-C4 -121°; C6-C7-N8-O9 29°; C7-N8-O9-H31 81°; C13-C14-C15-C16 -63°; C14-C15-C16-O17 -17°; hydrogen bond O9-H···O1 1.88 Å,3.48

O=C[C@H]1[C@H]2[C@@H](C[C@@H]1NO)[C@H]1CCC[C@@]21CC(=O)C1CCCC1

conformer,shape,energy above the lowest (kcal/mol)
1,O1-C2-C3-C4 11°; C6-C7-N8-O9 -50°; C7-N8-O9-H31 -129°; C13-C14-C15-C16 -61°; C14-C15-C16-O17 -15°,0.00
2,O1-C2-C3-C4 -126°; C6-C7-N8-O9 -72°; C7-N8-O9-H31 127°; C13-C14-C15-C16 -171°; C14-C15-C16-O17 -3°,0.13
3,O1-C2-C3-C4 5°; C6-C7-N8-O9 -50°; C7-N8-O9-H31 -127°; C13-C14-C15-C16 78°; C14-C15-C16-O17 -20°,0.25
4,O1-C2-C3-C4 -48°; C6-C7-N8-O9 -169°; C7-N8-O9-H31 -119°; C13-C14-C15-C16 74°; C14-C15-C16-O17 6°,0.83
5,O1-C2-C3-C4 -122°; C6-C7-N8-O9 -72°; C7-N8-O9-H31 127°; C13-C14-C15-C16 -56°; C14-C15-C16-O17 -13°,1.41